# Car of single atoms of Si, Si26, computed

Start (Å):
Si -7.83 -0.02 -0.03
Si -5.51 -0.05 -0.03
Si -3.17 0.09 -0.02
Si -0.75 -0.08 -0.05
Si 1.32 0.06 0.06
Si 3.71 0.03 -0.07
Si 6.05 -0.02 0.09
Si 7.77 0.47 0.07
Si 7.75 2.74 -0.01
Si 5.70 3.14 -0.01
Si 3.82 3.27 0.03
Si 2.70 5.43 -0.07
Si 0.78 6.21 0.12
Si -1.28 6.19 0.14
Si -3.28 5.72 0.16
Si -4.38 3.77 0.05
Si -6.21 3.13 0.10
Si -7.80 2.28 0.07
Si -2.41 -2.26 0.02
Si -6.86 -2.34 0.07
Si -5.79 -4.24 -0.07
Si -3.55 -4.20 0.01
Si 6.75 -2.28 0.00
Si 2.41 -2.32 0.01
Si 3.55 -4.21 -0.03
Si 5.70 -4.26 0.02

Relaxed: Si26
Energy released: 2895 kJ/mol, ±2%

---

# House of single atoms of C and O, C8O8

Start (Å):
O (-2.77, 0.05, -0.01); C (-1.49, 0.01, 0.02); O (-0.21, -0.01, 0.11); C (1.11, 0.05, -0.08); O (2.38, -0.08, -0.02); C (2.77, 0.94, -0.08); O (2.82, 2.23, -0.00); C (2.79, 3.64, 0.09); O (1.93, 4.55, 0.07); C (1.10, 5.54, -0.06); O (0.11, 6.44, 0.00); C (-0.69, 5.76, 0.02); O (-1.64, 4.72, 0.02); C (-2.77, 3.91, 0.16); O (-2.85, 2.63, 0.03); C (-2.71, 1.29, 0.04)

Relaxed: C3O2, CO2 (carbon dioxide) and 4 CO
Energy released: 1037 kcal/mol, ±2%

Relaxed positions (Å):
O -3.44 -1.06 -0.13
C -3.54 0.04 -0.49
O -0.58 1.11 0.22
C -0.25 2.19 0.16
O 4.90 0.34 0.72
C 5.85 -0.23 0.49
O 4.52 3.88 2.14
C 5.45 3.58 1.58
O 1.40 5.63 0.17
C 2.17 4.88 -0.18
O -1.92 5.19 0.69
C -1.62 5.11 -0.43
O -1.32 5.04 -1.54
C -3.50 2.61 -0.85
O -4.69 2.19 -1.10
C -3.56 1.18 -1.14

---

# Table of single atoms of H, Na and O, Na8H8O5

Start (Å):
Na (-1.64, -2.26, 0.01); Na (-0.16, -2.11, 0.02); H (1.28, -2.11, -0.03); H (2.78, -2.17, -0.02); H (3.11, -0.92, 0.05); Na (3.14, 0.67, 0.03); O (3.05, 2.18, 0.01); Na (1.81, 2.13, 0.01); Na (0.15, 2.19, -0.02); Na (-1.35, 2.18, 0.07); H (-2.83, 2.08, -0.01); O (-3.12, 0.81, 0.01); O (-3.21, -0.49, 0.07); Na (-3.20, -2.08, -1.58); H (-3.15, -2.11, -3.13); H (-3.11, 2.08, -1.56); O (-3.16, 2.20, -3.14); H (3.25, -2.08, -1.63); Na (3.22, -2.11, -3.21); H (3.19, 2.04, -1.63); O (3.04, 2.12, -3.18)

Relaxed: Na8H6O5 and H2
Energy released: 56.6 eV, ±2%